# Tautomeric equilibria, calculated (gas phase, 298.15 K, from a machine-learned potential, ±3 kJ/mol)

| tautomer A | tautomer B | ΔH (A to B) (kJ/mol) | ΔG (A to B) (kJ/mol) | B at equilibrium (%) |
| --- | --- | --- | --- | --- |
| COc1cccnc1Cc1ccccc1 | COC1=CC=CNC1=Cc1ccccc1 | 71.5 | 71.0 | <1 |